Conformers of COc1nc2c([nH]1)[C@@H](/C=N\O)N[C@@H](S(C)(=O)=O)S2 (computed, isolated molecules, atoms numbered as in the SMILES, hydrogens last, ±0.4 kJ/mol)

conformer	shape	ΔE (kJ/mol)
1	C1-O2-C3-N4 0°; C6-C8-C9-N10 -77°; C9-N10-O11-H25 -173°; N12-C13-S14-C15 -70°; hydrogen bond N7-H···O11 2.22 Å	0.00
2	C1-O2-C3-N4 0°; C6-C8-C9-N10 -80°; C9-N10-O11-H25 -173°; N12-C13-S14-C15 66°; hydrogen bond N7-H···O11 2.22 Å; hydrogen bond N12-H···O17 2.26 Å	3.43
3	C1-O2-C3-N4 0°; C6-C8-C9-N10 -76°; C9-N10-O11-H25 -172°; N12-C13-S14-C15 47°; hydrogen bond N7-H···O11 2.20 Å	7.46
4	C1-O2-C3-N4 1°; C6-C8-C9-N10 -154°; C9-N10-O11-H25 177°; N12-C13-S14-C15 -49°	16.00